Bond strengths, calculated (gas phase, 298.15 K, ±2 kJ/mol):

OCCC=Cc1cccc(O)c1:

bond	radicals formed	bond dissociation enthalpy (kJ/mol)
C-C	[CH]=CCCO + Oc1c[c]ccc1	489.1
C-H	OCCC=Cc1[c]ccc(O)c1 + hydrogen atom ([H])	477.1
C-H	OCCC=Cc1cc[c]c(O)c1 + hydrogen atom ([H])	475.3
C-H	OCCC=Cc1[c]c(O)ccc1 + hydrogen atom ([H])	472.1
C-H	OCCC=Cc1c[c]cc(O)c1 + hydrogen atom ([H])	471.9
C-O	OCCC=Cc1c[c]ccc1 + hydroxyl radical ([OH])	466.4
C-H	OCC[C]=Cc1cccc(O)c1 + hydrogen atom ([H])	451.4
O-H	[O]CCC=Cc1cccc(O)c1 + hydrogen atom ([H])	444.1
C-H	OCCC=[C]c1cccc(O)c1 + hydrogen atom ([H])	436.7
C-C	[CH2]CO + [CH]=Cc1cccc(O)c1	427.4
C-O	hydroxyl radical ([OH]) + [CH2]CC=Cc1cccc(O)c1	399.7
C-H	O[CH]CC=Cc1cccc(O)c1 + hydrogen atom ([H])	397.0
O-H	[O]c1cccc(C=CCCO)c1 + hydrogen atom ([H])	367.5
C-H	OC[CH]C=Cc1cccc(O)c1 + hydrogen atom ([H])	349.7
C-C	[CH2]O + [CH2]C=Cc1cccc(O)c1	287.2

OCc1cccc(C=CCBr)c1:

bond	radicals formed	bond dissociation enthalpy (kJ/mol)
C-C	OCc1c[c]ccc1 + [CH]=CCBr	491.4
C-H	OCc1[c]ccc(C=CCBr)c1 + hydrogen atom ([H])	473.2
C-H	OCc1c[c]cc(C=CCBr)c1 + hydrogen atom ([H])	471.5
C-H	OCc1cc[c]c(C=CCBr)c1 + hydrogen atom ([H])	470.3
C-H	OCc1[c]c(C=CCBr)ccc1 + hydrogen atom ([H])	469.4
C-H	OCc1cccc(C=[C]CBr)c1 + hydrogen atom ([H])	449.0
O-H	[O]Cc1cccc(C=CCBr)c1 + hydrogen atom ([H])	439.7
C-H	OCc1cccc([C]=CCBr)c1 + hydrogen atom ([H])	437.2
C-C	[CH]=Cc1cccc(CO)c1 + [CH2]Br	427.8
C-C	[CH2]O + BrCC=Cc1c[c]ccc1	415.0
C-H	O[CH]c1cccc(C=CCBr)c1 + hydrogen atom ([H])	347.4
C-H	OCc1cccc(C=C[CH]Br)c1 + hydrogen atom ([H])	344.4
C-O	hydroxyl radical ([OH]) + [CH2]c1cccc(C=CCBr)c1	341.3
C-Br	[CH2]C=Cc1cccc(CO)c1 + bromine atom ([Br])	218.1

OCc1cccc(C=CCC(F)(F)F)c1:

bond	radicals formed	bond dissociation enthalpy (kJ/mol)
C-F	OCc1cccc(C=CC[C](F)F)c1 + fluorine atom ([F])	534.9
C-C	OCc1c[c]ccc1 + [CH]=CCC(F)(F)F	489.4
C-H	OCc1cc[c]c(C=CCC(F)(F)F)c1 + hydrogen atom ([H])	473.7
C-H	OCc1[c]ccc(C=CCC(F)(F)F)c1 + hydrogen atom ([H])	473.0
C-H	OCc1c[c]cc(C=CCC(F)(F)F)c1 + hydrogen atom ([H])	471.9
C-H	OCc1[c]c(C=CCC(F)(F)F)ccc1 + hydrogen atom ([H])	471.4
C-H	OCc1cccc(C=[C]CC(F)(F)F)c1 + hydrogen atom ([H])	460.2
O-H	[O]Cc1cccc(C=CCC(F)(F)F)c1 + hydrogen atom ([H])	439.1
C-C	[CH]=Cc1cccc(CO)c1 + [CH2]C(F)(F)F	438.5
C-H	OCc1cccc([C]=CCC(F)(F)F)c1 + hydrogen atom ([H])	437.0
C-C	[CH2]O + FC(F)(F)CC=Cc1c[c]ccc1	414.8
C-H	OCc1cccc(C=C[CH]C(F)(F)F)c1 + hydrogen atom ([H])	357.8
C-H	O[CH]c1cccc(C=CCC(F)(F)F)c1 + hydrogen atom ([H])	347.1
C-C	[CH2]C=Cc1cccc(CO)c1 + F[C](F)F	342.6
C-O	hydroxyl radical ([OH]) + [CH2]c1cccc(C=CCC(F)(F)F)c1	340.0

OCc1cccc(C=CCCc2ccccc2)c1:

bond	radicals formed	bond dissociation enthalpy (kJ/mol)
C-C	OCc1c[c]ccc1 + [CH]=CCCc1ccccc1	491.3
C-H	OCc1[c]ccc(C=CCCc2ccccc2)c1 + hydrogen atom ([H])	473.8
C-H	OCc1[c]c(C=CCCc2ccccc2)ccc1 + hydrogen atom ([H])	473.4
C-H	OCc1cccc(C=CCCc2[c]cccc2)c1 + hydrogen atom ([H])	471.4
C-H	OCc1c[c]cc(C=CCCc2ccccc2)c1 + hydrogen atom ([H])	470.2
C-H	OCc1cccc(C=CCCc2cc[c]cc2)c1 + hydrogen atom ([H])	470.0
C-H	OCc1cc[c]c(C=CCCc2ccccc2)c1 + hydrogen atom ([H])	469.4
C-H	OCc1cccc(C=CCCc2c[c]ccc2)c1 + hydrogen atom ([H])	468.4
C-H	OCc1cccc(C=[C]CCc2ccccc2)c1 + hydrogen atom ([H])	452.5
O-H	[O]Cc1cccc(C=CCCc2ccccc2)c1 + hydrogen atom ([H])	440.4
C-C	[CH2]CC=Cc1cccc(CO)c1 + phenyl radical ([c]1ccccc1)	434.5
C-C	[CH]=Cc1cccc(CO)c1 + [CH2]Cc1ccccc1	432.4
C-H	OCc1cccc([C]=CCCc2ccccc2)c1 + hydrogen atom ([H])	424.7
C-C	[CH2]O + [c]1cccc(C=CCCc2ccccc2)c1	416.3
C-H	OCc1cccc(C=CC[CH]c2ccccc2)c1 + hydrogen atom ([H])	373.3
C-H	O[CH]c1cccc(C=CCCc2ccccc2)c1 + hydrogen atom ([H])	350.9
C-O	hydroxyl radical ([OH]) + [CH2]c1cccc(C=CCCc2ccccc2)c1	344.7
C-H	OCc1cccc(C=C[CH]Cc2ccccc2)c1 + hydrogen atom ([H])	344.7
C-C	[CH2]C=Cc1cccc(CO)c1 + benzyl radical ([CH2]c1ccccc1)	248.4

OCc1cccc(C=CCCl)c1:

bond	radicals formed	bond dissociation enthalpy (kJ/mol)
C-C	OCc1c[c]ccc1 + [CH]=CCCl	490.4
C-H	OCc1[c]c(C=CCCl)ccc1 + hydrogen atom ([H])	474.3
C-H	OCc1[c]ccc(C=CCCl)c1 + hydrogen atom ([H])	473.1
C-H	OCc1c[c]cc(C=CCCl)c1 + hydrogen atom ([H])	471.5
C-H	OCc1cc[c]c(C=CCCl)c1 + hydrogen atom ([H])	470.3
C-H	OCc1cccc(C=[C]CCl)c1 + hydrogen atom ([H])	453.9
O-H	[O]Cc1cccc(C=CCCl)c1 + hydrogen atom ([H])	439.2
C-H	OCc1cccc([C]=CCCl)c1 + hydrogen atom ([H])	436.5
C-C	[CH]=Cc1cccc(CO)c1 + [CH2]Cl	420.3
C-C	[CH2]O + ClCC=Cc1c[c]ccc1	415.4
C-H	O[CH]c1cccc(C=CCCl)c1 + hydrogen atom ([H])	347.4
C-O	hydroxyl radical ([OH]) + [CH2]c1cccc(C=CCCl)c1	340.3
C-H	OCc1cccc(C=C[CH]Cl)c1 + hydrogen atom ([H])	336.3
C-Cl	[CH2]C=Cc1cccc(CO)c1 + chlorine atom ([Cl])	272.9

Oc1cccc(C=CCC(F)(F)F)c1:

bond	radicals formed	bond dissociation enthalpy (kJ/mol)
C-F	Oc1cccc(C=CC[C](F)F)c1 + fluorine atom ([F])	535.2
C-C	Oc1c[c]ccc1 + [CH]=CCC(F)(F)F	490.0
C-H	Oc1[c]ccc(C=CCC(F)(F)F)c1 + hydrogen atom ([H])	475.7
C-H	Oc1cc[c]c(C=CCC(F)(F)F)c1 + hydrogen atom ([H])	474.0
C-H	Oc1[c]c(C=CCC(F)(F)F)ccc1 + hydrogen atom ([H])	472.5
C-H	Oc1c[c]cc(C=CCC(F)(F)F)c1 + hydrogen atom ([H])	472.1
C-O	hydroxyl radical ([OH]) + FC(F)(F)CC=Cc1c[c]ccc1	466.7
C-H	Oc1cccc(C=[C]CC(F)(F)F)c1 + hydrogen atom ([H])	458.8
C-H	Oc1cccc([C]=CCC(F)(F)F)c1 + hydrogen atom ([H])	436.4
C-C	[CH]=Cc1cccc(O)c1 + [CH2]C(F)(F)F	433.9
O-H	[O]c1cccc(C=CCC(F)(F)F)c1 + hydrogen atom ([H])	368.1
C-H	Oc1cccc(C=C[CH]C(F)(F)F)c1 + hydrogen atom ([H])	348.6
C-C	[CH2]C=Cc1cccc(O)c1 + F[C](F)F	342.4